Conformers, calculated (isolated molecules, atoms numbered as in the SMILES, hydrogens last, ±0.1 kcal/mol)

COC(F)(F)c1sc([P@@](C)CNN)c(C#CCl)c1[N+](=O)[O-]

conformer: shape, relative energy (kcal/mol)
- 1: C1-O2-C3-F4 47°; O2-C3-C6-S7 135°; S7-C8-P9-C10 5°; C8-P9-C11-N12 -50°; P9-C11-N12-N13 -177°, 0.00
- 2: C1-O2-C3-F4 50°; O2-C3-C6-S7 100°; S7-C8-P9-C10 7°; C8-P9-C11-N12 -49°; P9-C11-N12-N13 -175°, 0.76
- 3: C1-O2-C3-F4 -47°; O2-C3-C6-S7 -136°; S7-C8-P9-C10 130°; C8-P9-C11-N12 177°; P9-C11-N12-N13 -179°, 0.94
- 4: C1-O2-C3-F4 -50°; O2-C3-C6-S7 -100°; S7-C8-P9-C10 3°; C8-P9-C11-N12 178°; P9-C11-N12-N13 -177°, 1.23
- 5: C1-O2-C3-F4 47°; O2-C3-C6-S7 135°; S7-C8-P9-C10 2°; C8-P9-C11-N12 -50°; P9-C11-N12-N13 176°, 2.83

COC(F)(F)n1cccc1

- 1: C1-O2-C3-F4 175°; O2-C3-N6-C7 -42°, 0.00
- 2: C1-O2-C3-F4 59°; O2-C3-N6-C7 84°, 0.56

COC(F)(F)n1cnc(C(C)=O)n1

- 1: C1-O2-C3-F4 -51°; O2-C3-N6-C7 -120°; N8-C9-C10-C11 -177°, 0.00
- 2: C1-O2-C3-F4 70°; O2-C3-N6-C7 -121°; N8-C9-C10-C11 3°, 0.16
- 3: C1-O2-C3-F4 -159°; O2-C3-N6-C7 124°; N8-C9-C10-C11 1°, 0.25
- 4: C1-O2-C3-F4 175°; O2-C3-N6-C7 -101°; N8-C9-C10-C11 -177°, 1.04
- 5: C1-O2-C3-F4 155°; O2-C3-N6-C7 -132°; N8-C9-C10-C11 180°, 1.14

CO[C@@](F)(O[C@@]1(N)C[C@@H](F)[C@@H](Cl)[C@@H](NC(C)=O)C1)SC

- 1: C1-O2-C3-F4 51°; O2-C3-O5-C6 -41°; C3-O5-C6-N7 79°; O5-C6-N7-H24 54°; C11-C13-N14-C15 -154°; O5 on C6 equatorial; N7 on C6 axial; F10 on C9 equatorial; Cl12 on C11 axial; N14 on C13 equatorial; hydrogen bond N7-H···O2 2.25 Å, 0.00
- 2: C1-O2-C3-F4 51°; O2-C3-O5-C6 -78°; C3-O5-C6-N7 -81°; O5-C6-N7-H24 65°; C11-C13-N14-C15 -79°; O5 on C6 equatorial; N7 on C6 axial; F10 on C9 equatorial; Cl12 on C11 axial; N14 on C13 equatorial, 2.30
- 3: C1-O2-C3-F4 61°; O2-C3-O5-C6 35°; C3-O5-C6-N7 -76°; O5-C6-N7-H24 -56°; C11-C13-N14-C15 -85°; O5 on C6 equatorial; N7 on C6 axial; F10 on C9 equatorial; Cl12 on C11 axial; N14 on C13 equatorial; hydrogen bond N7-H···O2 2.22 Å, 2.74
- 4: C1-O2-C3-F4 52°; O2-C3-O5-C6 -41°; C3-O5-C6-N7 79°; O5-C6-N7-H24 -60°; C11-C13-N14-C15 -146°; O5 on C6 equatorial; N7 on C6 axial; F10 on C9 equatorial; Cl12 on C11 axial; N14 on C13 equatorial; hydrogen bond N7-H···O2 2.20 Å, 3.93

CO[C@@](F)(O[C@@]1(N)C[C@H](F)[C@@H](Cl)[C@H](NC(C)=O)C1)SC

- 1: C1-O2-C3-F4 -173°; O2-C3-O5-C6 177°; C3-O5-C6-N7 -78°; O5-C6-N7-H24 -42°; C11-C13-N14-C15 76°; O5 on C6 equatorial; N7 on C6 axial; F10 on C9 axial; Cl12 on C11 axial; N14 on C13 axial; hydrogen bond N14-H···N7 2.14 Å, 0.00
- 2: C1-O2-C3-F4 -174°; O2-C3-O5-C6 177°; C3-O5-C6-N7 -77°; O5-C6-N7-H24 79°; C11-C13-N14-C15 76°; O5 on C6 equatorial; N7 on C6 axial; F10 on C9 axial; Cl12 on C11 axial; N14 on C13 axial; hydrogen bond N14-H···N7 2.14 Å, 0.07
- 3: C1-O2-C3-F4 -41°; O2-C3-O5-C6 47°; C3-O5-C6-N7 19°; O5-C6-N7-H24 60°; C11-C13-N14-C15 162°; O5 on C6 axial; N7 on C6 equatorial; F10 on C9 equatorial; Cl12 on C11 equatorial; N14 on C13 equatorial, 0.83
- 4: C1-O2-C3-F4 -174°; O2-C3-O5-C6 -144°; C3-O5-C6-N7 -44°; O5-C6-N7-H24 89°; C11-C13-N14-C15 -60°; O5 on C6 axial; N7 on C6 equatorial; F10 on C9 equatorial; Cl12 on C11 equatorial; N14 on C13 equatorial, 4.65
- 5: C1-O2-C3-F4 -177°; O2-C3-O5-C6 -74°; C3-O5-C6-N7 157°; O5-C6-N7-H24 -56°; C11-C13-N14-C15 89°; O5 on C6 equatorial; N7 on C6 axial; F10 on C9 axial; Cl12 on C11 axial; N14 on C13 axial; hydrogen bond N14-H···N7 2.19 Å, 5.41

CO[C@@](F)(O[C@@]1(N)C[C@H](NC(C)=O)[C@@H](Cl)[C@@H](F)C1)SC

- 1: C1-O2-C3-F4 -176°; O2-C3-O5-C6 -77°; C3-O5-C6-N7 -79°; O5-C6-N7-H24 59°; C8-C9-N10-C11 153°; O5 on C6 equatorial; N7 on C6 axial; N10 on C9 axial; Cl15 on C14 axial; F17 on C16 equatorial; hydrogen bond N10-H···N7 2.15 Å, 0.00
- 2: C1-O2-C3-F4 50°; O2-C3-O5-C6 -43°; C3-O5-C6-N7 80°; O5-C6-N7-H24 49°; C8-C9-N10-C11 154°; O5 on C6 equatorial; N7 on C6 axial; N10 on C9 axial; Cl15 on C14 axial; F17 on C16 equatorial; hydrogen bond N7-H···O2 2.24 Å; hydrogen bond N10-H···N7 2.15 Å, 0.32
- 3: C1-O2-C3-F4 -38°; O2-C3-O5-C6 43°; C3-O5-C6-N7 35°; O5-C6-N7-H24 53°; C8-C9-N10-C11 155°; O5 on C6 equatorial; N7 on C6 axial; N10 on C9 axial; Cl15 on C14 axial; F17 on C16 equatorial; hydrogen bond N10-H···N7 2.17 Å, 2.66
- 4: C1-O2-C3-F4 -67°; O2-C3-O5-C6 -155°; C3-O5-C6-N7 -160°; O5-C6-N7-H24 -60°; C8-C9-N10-C11 155°; O5 on C6 equatorial; N7 on C6 axial; N10 on C9 axial; Cl15 on C14 axial; F17 on C16 equatorial; hydrogen bond N10-H···N7 2.16 Å, 3.92
- 5: C1-O2-C3-F4 -63°; O2-C3-O5-C6 -153°; C3-O5-C6-N7 -38°; O5-C6-N7-H24 62°; C8-C9-N10-C11 87°, 6.81